A molecule relaxed and distorted: calculated positions (Å); atoms in the order of the SMILES, hydrogens last

**C=Cc1ncccc1C(=C)C**

0.445 eV higher:
atom  x (Å)   y (Å)   z (Å)
C1    2.762   -0.798  -1.315
C2    1.526   -0.476  -1.102
C3    0.808   -0.585  0.224
N4    1.435   -1.188  1.184
C5    0.792   -1.404  2.318
C6    -0.499  -0.907  2.581
C7    -1.116  -0.246  1.569
C8    -0.497  -0.054  0.337
C9    -1.184  0.749   -0.748
C10   -2.208  0.227   -1.362
C11   -0.670  2.152   -0.942
H12   3.376   -1.211  -0.450
H13   3.258   -0.720  -2.241
H14   0.931   -0.069  -1.911
H15   1.335   -1.950  3.102
H16   -0.935  -1.092  3.571
H17   -2.122  0.151   1.678
H18   -2.758  0.764   -2.155
H19   -2.550  -0.757  -1.180
H20   0.395   2.105   -1.214
H21   -1.187  2.554   -1.829
H22   -0.766  2.724   -0.083

Relaxed:
atom  x (Å)   y (Å)   z (Å)
C1    2.779   -0.805  -1.271
C2    1.505   -0.447  -1.093
C3    0.794   -0.571  0.190
N4    1.425   -1.228  1.175
C5    0.794   -1.390  2.334
C6    -0.494  -0.927  2.579
C7    -1.143  -0.241  1.565
C8    -0.500  -0.044  0.345
C9    -1.175  0.728   -0.731
C10   -2.214  0.213   -1.393
C11   -0.665  2.119   -0.981
H12   3.356   -1.212  -0.452
H13   3.252   -0.701  -2.236
H14   0.935   -0.051  -1.923
H15   1.341   -1.922  3.103
H16   -0.966  -1.097  3.536
H17   -2.141  0.151   1.707
H18   -2.725  0.782   -2.157
H19   -2.568  -0.788  -1.189
H20   0.399   2.110   -1.216
H21   -1.203  2.590   -1.802
H22   -0.786  2.730   -0.086